Conformers, calculated (gas phase, atoms numbered as in the SMILES, hydrogens last, ±0.4 kJ/mol)

**Cc1ccc(/C=N\OC(=O)C[S@@](C)=O)cc1**

| conformer | shape | energy above the lowest (kJ/mol) |
| --- | --- | --- |
| 1 | C4-C5-C6-N7 -156°; C6-N7-O8-C9 -163°; N7-O8-C9-O10 6°; O8-C9-C11-S12 -90°; C9-C11-S12-C13 -58° | 0.0 |
| 2 | C4-C5-C6-N7 -158°; C6-N7-O8-C9 -165°; N7-O8-C9-O10 6°; O8-C9-C11-S12 -88°; C9-C11-S12-C13 -56° | 0.1 |
| 3 | C4-C5-C6-N7 -157°; C6-N7-O8-C9 -161°; N7-O8-C9-O10 7°; O8-C9-C11-S12 -90°; C9-C11-S12-C13 -61° | 0.2 |

**CO[C@@](O)(CCCO)OC(C)=O**

| conformer | shape | energy above the lowest (kJ/mol) |
| --- | --- | --- |
| 1 | C1-O2-C3-O4 50°; O2-C3-O4-H16 -173°; O2-C3-C5-C6 70°; C3-C5-C6-C7 -69°; C5-C6-C7-O8 79°; hydrogen bond O4-H···O12 1.94 Å; hydrogen bond O8-H···O2 1.92 Å | 0.0 |
| 2 | C1-O2-C3-O4 177°; O2-C3-O4-H16 -57°; O2-C3-C5-C6 -47°; C3-C5-C6-C7 -55°; C5-C6-C7-O8 -52°; hydrogen bond O4-H···O12 1.94 Å; hydrogen bond O8-H···O4 2.11 Å | 3.1 |
| 3 | C1-O2-C3-O4 52°; O2-C3-O4-H16 -174°; O2-C3-C5-C6 72°; C3-C5-C6-C7 -61°; C5-C6-C7-O8 -171°; hydrogen bond O4-H···O12 1.95 Å | 7.5 |
| 4 | C1-O2-C3-O4 -56°; O2-C3-O4-H16 -59°; O2-C3-C5-C6 57°; C3-C5-C6-C7 -77°; C5-C6-C7-O8 -56°; hydrogen bond O4-H···O12 1.91 Å | 9.0 |
| 5 | C1-O2-C3-O4 50°; O2-C3-O4-H16 -160°; O2-C3-C5-C6 177°; C3-C5-C6-C7 175°; C5-C6-C7-O8 178°; hydrogen bond O4-H···O12 1.79 Å | 13.2 |

**CC(C)(C)CO[C@@H]1CCC[C@](Cl)(S(C)(=O)=O)[C@H]1Oc1ccccn1**

| conformer | shape | energy above the lowest (kJ/mol) |
| --- | --- | --- |
| 1 | C1-C2-C5-O6 61°; C2-C5-O6-C7 165°; C5-O6-C7-C8 -158°; C10-C11-S13-C14 83°; C11-C17-O18-C19 -145°; O6 on C7 axial; Cl12 on C11 equatorial; S13 on C11 axial; O18 on C17 axial | 0.0 |
| 2 | C1-C2-C5-O6 62°; C2-C5-O6-C7 -167°; C5-O6-C7-C8 -156°; C10-C11-S13-C14 67°; C11-C17-O18-C19 -137° | 3.3 |
| 3 | C1-C2-C5-O6 178°; C2-C5-O6-C7 176°; C5-O6-C7-C8 -88°; C10-C11-S13-C14 80°; C11-C17-O18-C19 -148°; O6 on C7 axial; Cl12 on C11 equatorial; S13 on C11 axial; O18 on C17 axial | 5.6 |
| 4 | C1-C2-C5-O6 -62°; C2-C5-O6-C7 180°; C5-O6-C7-C8 -89°; C10-C11-S13-C14 70°; C11-C17-O18-C19 -151° | 9.9 |
| 5 | C1-C2-C5-O6 63°; C2-C5-O6-C7 -120°; C5-O6-C7-C8 -79°; C10-C11-S13-C14 81°; C11-C17-O18-C19 -148°; O6 on C7 axial; Cl12 on C11 equatorial; S13 on C11 axial; O18 on C17 axial | 10.1 |